# Bond lengths and angles, computed (gas phase, atoms numbered as in the SMILES, hydrogens last)

## CCC[P@](C)[C@]1(CC[C@H]2CNCO2)C[C@]2(N)SCC[C@H]12

bond: length (Å)
C1-C2: 1.522
C2-C3: 1.529
C3-P4: 1.855
P4-C5: 1.840
P4-C6: 1.860
C6-C7: 1.531
C7-C8: 1.524
C8-C9: 1.517
C9-C10: 1.547
C10-N11: 1.464
N11-C12: 1.441
C12-O13: 1.427
C6-C14: 1.559
C14-C15: 1.543
C15-N16: 1.446
C15-S17: 1.841
S17-C18: 1.816
C18-C19: 1.524
C19-C20: 1.523
C20-C6: 1.579
O13-C9: 1.432
C20-C15: 1.553

angle: value (degrees)
C1-C2-C3: 112.8
C2-C3-P4: 111.8
C3-P4-C5: 102.0
C3-P4-C6: 102.7
C5-P4-C6: 102.3
P4-C6-C7: 117.6
P4-C6-C14: 111.9
P4-C6-C20: 114.8
C7-C6-C14: 112.4
C7-C6-C20: 108.1
C14-C6-C20: 88.4
C6-C7-C8: 116.8
C7-C8-C9: 110.8
C8-C9-C10: 113.5

## CCC[P@](C)[C@]1(CC[C@H]2CNCO2)C[C@@]2(N)SCC[C@H]12

bond: length (Å)
C1-C2: 1.523
C2-C3: 1.527
C3-P4: 1.842
P4-C5: 1.839
P4-C6: 1.864
C6-C7: 1.528
C7-C8: 1.523
C8-C9: 1.517
C9-C10: 1.544
C10-N11: 1.464
N11-C12: 1.441
C12-O13: 1.428
C6-C14: 1.588
C14-C15: 1.553
C15-N16: 1.461
C15-S17: 1.809
S17-C18: 1.868
C18-C19: 1.562
C19-C20: 1.511
C20-C6: 1.571
O13-C9: 1.432
C20-C15: 1.522

angle: value (degrees)
C1-C2-C3: 112.1
C2-C3-P4: 111.8
C3-P4-C5: 101.1
C3-P4-C6: 102.3
C5-P4-C6: 104.3
P4-C6-C7: 117.5
P4-C6-C14: 109.9
P4-C6-C20: 115.4
C7-C6-C14: 112.4
C7-C6-C20: 112.5
C14-C6-C20: 84.4
C6-C7-C8: 115.7
C7-C8-C9: 112.1
C8-C9-C10: 113.2

## CCC[P@](C)[C@]1(CC[C@H]2CNCO2)C[C@@]2(N)SCC[C@@H]12

bond: length (Å)
C1-C2: 1.522
C2-C3: 1.531
C3-P4: 1.848
P4-C5: 1.841
P4-C6: 1.858
C6-C7: 1.528
C7-C8: 1.525
C8-C9: 1.515
C9-C10: 1.541
C10-N11: 1.463
N11-C12: 1.440
C12-O13: 1.429
C6-C14: 1.558
C14-C15: 1.542
C15-N16: 1.445
C15-S17: 1.835
S17-C18: 1.812
C18-C19: 1.528
C19-C20: 1.531
C20-C6: 1.576
O13-C9: 1.435
C20-C15: 1.554

angle: value (degrees)
C1-C2-C3: 112.5
C2-C3-P4: 111.6
C3-P4-C5: 98.3
C3-P4-C6: 102.7
C5-P4-C6: 100.4
P4-C6-C7: 110.2
P4-C6-C14: 117.9
P4-C6-C20: 110.8
C7-C6-C14: 111.7
C7-C6-C20: 115.4
C14-C6-C20: 89.8
C6-C7-C8: 115.0
C7-C8-C9: 112.4
C8-C9-C10: 113.4

## CCC[P@](C)[C@]1(CC[C@@H]2CNCO2)C[C@]2(N)SCC[C@H]12

bond: length (Å)
C1-C2: 1.523
C2-C3: 1.527
C3-P4: 1.845
P4-C5: 1.842
P4-C6: 1.862
C6-C7: 1.535
C7-C8: 1.529
C8-C9: 1.517
C9-C10: 1.543
C10-N11: 1.465
N11-C12: 1.439
C12-O13: 1.429
C6-C14: 1.562
C14-C15: 1.542
C15-N16: 1.440
C15-S17: 1.830
S17-C18: 1.810
C18-C19: 1.529
C19-C20: 1.525
C20-C6: 1.569
O13-C9: 1.436
C20-C15: 1.558

angle: value (degrees)
C1-C2-C3: 112.0
C2-C3-P4: 112.1
C3-P4-C5: 98.8
C3-P4-C6: 99.6
C5-P4-C6: 105.6
P4-C6-C7: 116.8
P4-C6-C14: 108.3
P4-C6-C20: 116.4
C7-C6-C14: 111.2
C7-C6-C20: 111.6
C14-C6-C20: 88.8
C6-C7-C8: 115.4
C7-C8-C9: 112.4
C8-C9-C10: 113.2

## CCC[P@](C)N(N)c1[nH]cnc1OC(=O)c1ccccc1

bond: length (Å)
C1-C2: 1.523
C2-C3: 1.528
C3-P4: 1.843
P4-C5: 1.837
P4-N6: 1.714
N6-N7: 1.427
N6-C8: 1.389
C8:N9: 1.387
N9:C10: 1.353
C10:N11: 1.316
N11:C12: 1.356
C12-O13: 1.372
O13-C14: 1.355
C14=O15: 1.204
C14-C16: 1.482
C16:C17: 1.394
C17:C18: 1.387
C18:C19: 1.392
C19:C20: 1.391
C20:C21: 1.389
C12:C8: 1.373
C21:C16: 1.395

angle: value (degrees)
C1-C2-C3: 112.9
C2-C3-P4: 113.2
C3-P4-C5: 97.2
C3-P4-N6: 99.0
C5-P4-N6: 104.0
P4-N6-N7: 115.9
P4-N6-C8: 124.8
N7-N6-C8: 117.9
N6-C8-N9: 122.6
N6-C8-C12: 134.4
N9-C8-C12: 103.0
C8-N9-C10: 107.9
N9-C10-N11: 111.8
C10-N11-C12: 104.5

## CCC[P@](C)N1[C@H](F)SC[C@]1(C(N)=O)C(=O)C[Si](C)(C)C

bond: length (Å)
C1-C2: 1.523
C2-C3: 1.530
C3-P4: 1.851
P4-C5: 1.830
P4-N6: 1.725
N6-C7: 1.410
C7-F8: 1.411
C7-S9: 1.793
S9-C10: 1.805
C10-C11: 1.543
C11-C12: 1.554
C12-N13: 1.358
C12=O14: 1.213
C11-C15: 1.549
C15=O16: 1.217
C15-C17: 1.499
C17-Si18: 1.895
Si18-C19: 1.862
Si18-C20: 1.866
Si18-C21: 1.868
C11-N6: 1.448

angle: value (degrees)
C1-C2-C3: 113.8
C2-C3-P4: 112.6
C3-P4-C5: 100.3
C3-P4-N6: 101.5
C5-P4-N6: 103.3
P4-N6-C7: 124.6
P4-N6-C11: 118.3
C7-N6-C11: 116.0
N6-C7-F8: 110.3
N6-C7-S9: 108.1
F8-C7-S9: 109.9
C7-S9-C10: 89.0
S9-C10-C11: 104.9
C10-C11-C12: 109.2